A relaxed molecule, computed positions (Å). Atoms in no particular order

Positions:
C1 1.723 -0.150 0.370
H2 0.029 0.751 -1.514
F3 2.238 -0.941 1.319
H4 -1.988 1.895 -0.864
C5 -0.556 0.637 -0.601
F6 2.359 1.021 0.422
H7 -0.606 -1.994 1.014
H8 0.084 0.591 1.512
O9 -2.356 -1.089 -1.078
C10 0.242 0.045 0.583
N11 -0.540 -1.173 0.435
C12 -1.368 -0.677 -0.540
F13 1.995 -0.711 -0.808
O14 -1.258 1.792 -0.248

SMILES: O=C1N[C@@H](C(F)(F)F)[C@@H]1O